Computed electron affinities of radicals (isolated molecules, 298.15 K, from a machine-learned potential, ±0.5 kcal/mol)

{"radical": "CS(=O)(=O)[CH]OC(=O)CS", "anion": "CS(=O)(=O)[CH-]OC(=O)CS", "electron_affinity_kcal_per_mol": 55.3}
{"radical": "CS(=O)(=O)COC(=O)[CH]S", "anion": "CS(=O)(=O)COC(=O)[CH-]S", "electron_affinity_kcal_per_mol": 56.4}
{"radical": "N#C[C]1NC(=O)NC1=O", "anion": "N#C[c-]1[nH]c(=O)[nH]c1=O", "electron_affinity_kcal_per_mol": 63.3}
{"radical": "CS(=O)(=O)COC(=O)C[S]", "anion": "CS(=O)(=O)COC(=O)C[S-]", "electron_affinity_kcal_per_mol": 69.4}
{"radical": "N#CC1[N]C(=O)NC1=O", "anion": "N#CC1[N-]C(=O)NC1=O", "electron_affinity_kcal_per_mol": 91.7}
{"radical": "N#CC1NC(=O)[N]C1=O", "anion": "N#CC1NC(=O)[N-]C1=O", "electron_affinity_kcal_per_mol": 107.7}